## Conformers, calculated (isolated molecules, atoms numbered as in the SMILES, hydrogens last, machine-learned potential, ±0.4 kJ/mol)

### CS(=O)(=O)[C@H]1CC[C@@H]2CC[C@H](N)C[C@H]21

conformer: shape | ΔE (kJ/mol)
- 1: C1-S2-C5-C6 59°; C10-C11-N12-H29 176°; C7 on C8 equatorial; N12 on C11 axial; C5 on C14 equatorial | 0.00
- 2: C1-S2-C5-C6 59°; C10-C11-N12-H29 -64°; C7 on C8 equatorial; N12 on C11 axial; C5 on C14 equatorial | 6.33
- 3: C1-S2-C5-C6 167°; C10-C11-N12-H29 65°; C7 on C8 equatorial; N12 on C11 axial; C5 on C14 equatorial | 7.28
- 4: C1-S2-C5-C6 60°; C10-C11-N12-H29 65°; C7 on C8 equatorial; N12 on C11 axial; C5 on C14 equatorial | 7.37
- 5: C1-S2-C5-C6 58°; C10-C11-N12-H29 69° | 26.83

### CS(=O)(=O)[C@H]1CC[C@@H]2CC[C@@H](N)C[C@H]21

- 1: C1-S2-C5-C6 59°; C10-C11-N12-H29 180°; C7 on C8 equatorial; N12 on C11 equatorial; C5 on C14 equatorial | 0.00
- 2: C1-S2-C5-C6 167°; C10-C11-N12-H29 58°; C7 on C8 equatorial; N12 on C11 equatorial; C5 on C14 equatorial | 1.42
- 3: C1-S2-C5-C6 59°; C10-C11-N12-H29 179°; C7 on C8 equatorial; N12 on C11 equatorial; C5 on C14 equatorial | 1.59
- 4: C1-S2-C5-C6 167°; C10-C11-N12-H29 179°; C7 on C8 equatorial; N12 on C11 equatorial; C5 on C14 equatorial | 3.14
- 5: C1-S2-C5-C6 -64°; C10-C11-N12-H29 -63°; C7 on C8 equatorial; N12 on C11 equatorial; C5 on C14 equatorial | 7.38

### CS(=O)(=O)[C@H]1CC[C@H]2CCCC[C@H]2CN[C@H]1F

- 1: C1-S2-C5-C6 -57°; C7 on C8 equatorial; C14 on C13 axial | 0.00
- 2: C1-S2-C5-C6 -61°; C7 on C8 axial; C14 on C13 equatorial | 2.73
- 3: C1-S2-C5-C6 77°; C7 on C8 equatorial; C14 on C13 axial | 13.61
- 4: C1-S2-C5-C6 169°; C7 on C8 equatorial; C14 on C13 axial; hydrogen bond N15-H···O3 2.17 Å | 14.58
- 5: C1-S2-C5-C6 67°; C7 on C8 axial; C14 on C13 equatorial | 16.13

### CS(=O)(=O)[C@H]1CC[C@H]2CCCC[C@@H]2CN[C@@H]1F

- 1: C1-S2-C5-C6 164°; C7 on C8 equatorial; C14 on C13 equatorial | 0.00
- 2: C1-S2-C5-C6 169°; C7 on C8 equatorial; C14 on C13 equatorial | 14.83
- 3: C1-S2-C5-C6 40°; C7 on C8 equatorial; C14 on C13 equatorial | 19.46
- 4: C1-S2-C5-C6 168°; C7 on C8 equatorial; C14 on C13 equatorial | 24.53
- 5: C1-S2-C5-C6 50°; C7 on C8 equatorial; C14 on C13 equatorial | 26.84

### CS(=O)(=O)[C@H]1CC[C@@H]2CCCC[C@H]2CN[C@H]1F

- 1: C1-S2-C5-C6 -59°; C7 on C8 equatorial; C14 on C13 equatorial | 0.00
- 2: C1-S2-C5-C6 -57°; C7 on C8 equatorial; C14 on C13 equatorial | 0.00
- 3: C1-S2-C5-C6 -63°; C7 on C8 equatorial; C14 on C13 equatorial | 18.53
- 4: C1-S2-C5-C6 -170°; C7 on C8 equatorial; C14 on C13 equatorial | 21.38
- 5: C1-S2-C5-C6 -58° | 25.40

### CS(=O)(=O)[C@H]1CC[C@H]2CCCCC[C@@H]2N1

- 1: C1-S2-C5-C6 75°; S2 on C5 axial; C9 on C8 equatorial; C13 on C14 equatorial | 0.00
- 2: C1-S2-C5-C6 73°; S2 on C5 axial; C9 on C8 equatorial; C13 on C14 equatorial | 0.67
- 3: C1-S2-C5-C6 174°; S2 on C5 axial; C9 on C8 equatorial; C13 on C14 equatorial | 4.21
- 4: C1-S2-C5-C6 -44°; S2 on C5 axial; C9 on C8 equatorial; C13 on C14 equatorial | 6.23
- 5: C1-S2-C5-C6 -45°; S2 on C5 axial; C9 on C8 equatorial; C13 on C14 equatorial | 6.97